Conformers (calculated, isolated molecules, atoms numbered as in the SMILES, hydrogens last, from a machine-learned potential, ±0.4 kJ/mol)

**N[C@@](O)(CC1CCC1)c1ccccc1**

{"conformer": "1", "shape": "H15-N1-C2-O3 67°; N1-C2-O3-H17 -64°; N1-C2-C4-C5 177°; C2-C4-C5-C6 174°; N1-C2-C9-C10 140°", "delta_e_kj_per_mol": 0.00}
{"conformer": "2", "shape": "H15-N1-C2-O3 -54°; N1-C2-O3-H17 -69°; N1-C2-C4-C5 63°; C2-C4-C5-C6 -75°; N1-C2-C9-C10 -23°", "delta_e_kj_per_mol": 1.06}
{"conformer": "3", "shape": "H15-N1-C2-O3 -55°; N1-C2-O3-H17 -69°; N1-C2-C4-C5 -59°; C2-C4-C5-C6 -175°; N1-C2-C9-C10 157°", "delta_e_kj_per_mol": 2.38}
{"conformer": "4", "shape": "H15-N1-C2-O3 53°; N1-C2-O3-H17 71°; N1-C2-C4-C5 66°; C2-C4-C5-C6 82°; N1-C2-C9-C10 -21°", "delta_e_kj_per_mol": 3.95}
{"conformer": "5", "shape": "H15-N1-C2-O3 54°; N1-C2-O3-H17 67°; N1-C2-C4-C5 -60°; C2-C4-C5-C6 78°; N1-C2-C9-C10 143°", "delta_e_kj_per_mol": 6.36}

**N[C@@](O)(C[C@@H]1CO1)[C@@H]1CO1**

{"conformer": "1", "shape": "H11-N1-C2-O3 162°; N1-C2-O3-H13 -36°; N1-C2-C4-C5 -60°; C2-C4-C5-C6 145°; N1-C2-C8-C9 29°; hydrogen bond N1-H···O7 2.24 Å", "delta_e_kj_per_mol": 0.00}
{"conformer": "2", "shape": "H11-N1-C2-O3 63°; N1-C2-O3-H13 155°; N1-C2-C4-C5 173°; C2-C4-C5-C6 130°; N1-C2-C8-C9 134°; hydrogen bond O3-H···O7 1.97 Å", "delta_e_kj_per_mol": 2.79}
{"conformer": "3", "shape": "H11-N1-C2-O3 44°; N1-C2-O3-H13 -162°; N1-C2-C4-C5 -69°; C2-C4-C5-C6 145°; N1-C2-C8-C9 -112°; hydrogen bond N1-H···O7 2.20 Å", "delta_e_kj_per_mol": 4.42}
{"conformer": "4", "shape": "H11-N1-C2-O3 -78°; N1-C2-O3-H13 -53°; N1-C2-C4-C5 -59°; C2-C4-C5-C6 149°; N1-C2-C8-C9 148°", "delta_e_kj_per_mol": 5.13}
{"conformer": "5", "shape": "H11-N1-C2-O3 -73°; N1-C2-O3-H13 -43°; N1-C2-C4-C5 -177°; C2-C4-C5-C6 -97°; N1-C2-C8-C9 26°", "delta_e_kj_per_mol": 6.84}

**N[C@@](O)(C[C@H]1CO1)[C@@H]1CO1**

{"conformer": "1", "shape": "H11-N1-C2-O3 66°; N1-C2-O3-H13 -76°; N1-C2-C4-C5 180°; C2-C4-C5-C6 -150°; N1-C2-C8-C9 153°; hydrogen bond O3-H···O10 2.17 Å", "delta_e_kj_per_mol": 0.00}
{"conformer": "2", "shape": "H11-N1-C2-O3 66°; N1-C2-O3-H13 -75°; N1-C2-C4-C5 60°; C2-C4-C5-C6 96°; N1-C2-C8-C9 154°; hydrogen bond O3-H···O10 2.18 Å", "delta_e_kj_per_mol": 7.08}
{"conformer": "3", "shape": "H11-N1-C2-O3 158°; N1-C2-O3-H13 83°; N1-C2-C4-C5 -56°; C2-C4-C5-C6 -132°; N1-C2-C8-C9 28°; hydrogen bond O3-H···O7 1.97 Å", "delta_e_kj_per_mol": 9.22}
{"conformer": "4", "shape": "H11-N1-C2-O3 -78°; N1-C2-O3-H13 -40°; N1-C2-C4-C5 57°; C2-C4-C5-C6 -148°; N1-C2-C8-C9 29°", "delta_e_kj_per_mol": 10.07}
{"conformer": "5", "shape": "H11-N1-C2-O3 -53°; N1-C2-O3-H13 77°; N1-C2-C4-C5 -52°; C2-C4-C5-C6 -125°; N1-C2-C8-C9 134°; hydrogen bond O3-H···O7 2.02 Å", "delta_e_kj_per_mol": 10.97}

**N[C@@](O)(C[C@@H]1CO1)Oc1ccccc1**

{"conformer": "1", "shape": "H15-N1-C2-O3 -85°; N1-C2-O3-H17 -35°; N1-C2-C4-C5 -63°; C2-C4-C5-C6 142°; N1-C2-O8-C9 -174°; hydrogen bond N1-H···O7 2.20 Å", "delta_e_kj_per_mol": 0.00}
{"conformer": "2", "shape": "H15-N1-C2-O3 -86°; N1-C2-O3-H17 -34°; N1-C2-C4-C5 -65°; C2-C4-C5-C6 140°; N1-C2-O8-C9 -177°; hydrogen bond N1-H···O7 2.18 Å", "delta_e_kj_per_mol": 0.13}
{"conformer": "3", "shape": "H15-N1-C2-O3 -56°; N1-C2-O3-H17 167°; N1-C2-C4-C5 171°; C2-C4-C5-C6 129°; N1-C2-O8-C9 -74°; hydrogen bond O3-H···O7 1.98 Å", "delta_e_kj_per_mol": 1.52}
{"conformer": "4", "shape": "H15-N1-C2-O3 169°; N1-C2-O3-H17 -40°; N1-C2-C4-C5 -61°; C2-C4-C5-C6 143°; N1-C2-O8-C9 81°; hydrogen bond N1-H···O7 2.27 Å", "delta_e_kj_per_mol": 1.54}
{"conformer": "5", "shape": "H15-N1-C2-O3 -175°; N1-C2-O3-H17 161°; N1-C2-C4-C5 175°; C2-C4-C5-C6 130°; N1-C2-O8-C9 57°; hydrogen bond O3-H···O7 1.95 Å", "delta_e_kj_per_mol": 2.93}